## Bond strengths, calculated (isolated molecules, 298.15 K, ±0.5 kcal/mol)

### CC1(C(N)=O)CCSC1

{"bond": "C-C", "radicals_formed": "methyl radical ([CH3]) + NC(=O)[C]1CCSC1", "bond_dissociation_enthalpy_kcal_per_mol": 83.0}
{"bond": "C-C", "radicals_formed": "C[C]1CCSC1 + N[C]=O", "bond_dissociation_enthalpy_kcal_per_mol": 84.7}
{"bond": "C-N", "radicals_formed": "CC1([C]=O)CCSC1 + amino radical ([NH2])", "bond_dissociation_enthalpy_kcal_per_mol": 99.1}
{"bond": "C-H", "radicals_formed": "[CH2]C1(C(N)=O)CCSC1 + hydrogen atom ([H])", "bond_dissociation_enthalpy_kcal_per_mol": 102.1}
{"bond": "N-H", "radicals_formed": "CC1(C([NH])=O)CCSC1 + hydrogen atom ([H])", "bond_dissociation_enthalpy_kcal_per_mol": 111.9}
{"bond": "C-H", "radicals_formed": "CC1(C(N)=O)[CH]CSC1 + hydrogen atom ([H])", "bond_dissociation_enthalpy_kcal_per_mol": 98.4}
{"bond": "C-H", "radicals_formed": "CC1(C(N)=O)C[CH]SC1 + hydrogen atom ([H])", "bond_dissociation_enthalpy_kcal_per_mol": 92.4}
{"bond": "C-H", "radicals_formed": "CC1(C(N)=O)[CH]SCC1 + hydrogen atom ([H])", "bond_dissociation_enthalpy_kcal_per_mol": 90.1}

### CC1(C(N)=O)CNC(F)(Cl)C1

{"bond": "C-C", "radicals_formed": "methyl radical ([CH3]) + NC(=O)[C]1CNC(F)(Cl)C1", "bond_dissociation_enthalpy_kcal_per_mol": 83.1}
{"bond": "C-C", "radicals_formed": "C[C]1CNC(F)(Cl)C1 + N[C]=O", "bond_dissociation_enthalpy_kcal_per_mol": 84.3}
{"bond": "C-N", "radicals_formed": "CC1([C]=O)CNC(F)(Cl)C1 + amino radical ([NH2])", "bond_dissociation_enthalpy_kcal_per_mol": 100.7}
{"bond": "C-F", "radicals_formed": "CC1(C(N)=O)CN[C](Cl)C1 + fluorine atom ([F])", "bond_dissociation_enthalpy_kcal_per_mol": 112.1}
{"bond": "C-Cl", "radicals_formed": "CC1(C(N)=O)CN[C](F)C1 + chlorine atom ([Cl])", "bond_dissociation_enthalpy_kcal_per_mol": 83.9}
{"bond": "C-H", "radicals_formed": "[CH2]C1(C(N)=O)CNC(F)(Cl)C1 + hydrogen atom ([H])", "bond_dissociation_enthalpy_kcal_per_mol": 102.4}
{"bond": "N-H", "radicals_formed": "CC1(C([NH])=O)CNC(F)(Cl)C1 + hydrogen atom ([H])", "bond_dissociation_enthalpy_kcal_per_mol": 114.4}
{"bond": "C-H", "radicals_formed": "CC1(C(N)=O)[CH]NC(F)(Cl)C1 + hydrogen atom ([H])", "bond_dissociation_enthalpy_kcal_per_mol": 94.7}
{"bond": "N-H", "radicals_formed": "CC1(C(N)=O)C[N]C(F)(Cl)C1 + hydrogen atom ([H])", "bond_dissociation_enthalpy_kcal_per_mol": 101.6}
{"bond": "C-H", "radicals_formed": "CC1(C(N)=O)[CH]C(F)(Cl)NC1 + hydrogen atom ([H])", "bond_dissociation_enthalpy_kcal_per_mol": 97.7}

### CC1(C(O)S)CC(N)(C(F)(F)F)C1(F)F

{"bond": "C-C", "radicals_formed": "methyl radical ([CH3]) + NC1(C(F)(F)F)C[C](C(O)S)C1(F)F", "bond_dissociation_enthalpy_kcal_per_mol": 91.2}
{"bond": "C-C", "radicals_formed": "C[C]1CC(N)(C(F)(F)F)C1(F)F + O[CH]S", "bond_dissociation_enthalpy_kcal_per_mol": 82.9}
{"bond": "C-O", "radicals_formed": "CC1([CH]S)CC(N)(C(F)(F)F)C1(F)F + hydroxyl radical ([OH])", "bond_dissociation_enthalpy_kcal_per_mol": 90.7}
{"bond": "C-S", "radicals_formed": "CC1([CH]O)CC(N)(C(F)(F)F)C1(F)F + sulfanyl radical ([SH])", "bond_dissociation_enthalpy_kcal_per_mol": 67.8}
{"bond": "C-N", "radicals_formed": "CC1(C(O)S)C[C](C(F)(F)F)C1(F)F + amino radical ([NH2])", "bond_dissociation_enthalpy_kcal_per_mol": 91.1}
{"bond": "C-C", "radicals_formed": "CC1(C(O)S)C[C](N)C1(F)F + F[C](F)F", "bond_dissociation_enthalpy_kcal_per_mol": 89.9}
{"bond": "C-F", "radicals_formed": "CC1(C(O)S)CC(N)([C](F)F)C1(F)F + fluorine atom ([F])", "bond_dissociation_enthalpy_kcal_per_mol": 126.4}
{"bond": "C-F", "radicals_formed": "CC1(C(O)S)CC(N)(C(F)(F)F)[C]1F + fluorine atom ([F])", "bond_dissociation_enthalpy_kcal_per_mol": 118.6}
{"bond": "C-H", "radicals_formed": "[CH2]C1(C(O)S)CC(N)(C(F)(F)F)C1(F)F + hydrogen atom ([H])", "bond_dissociation_enthalpy_kcal_per_mol": 101.9}
{"bond": "C-H", "radicals_formed": "CC1([C](O)S)CC(N)(C(F)(F)F)C1(F)F + hydrogen atom ([H])", "bond_dissociation_enthalpy_kcal_per_mol": 91.7}
{"bond": "O-H", "radicals_formed": "CC1(C([O])S)CC(N)(C(F)(F)F)C1(F)F + hydrogen atom ([H])", "bond_dissociation_enthalpy_kcal_per_mol": 103.7}
{"bond": "S-H", "radicals_formed": "CC1(C(O)[S])CC(N)(C(F)(F)F)C1(F)F + hydrogen atom ([H])", "bond_dissociation_enthalpy_kcal_per_mol": 87.6}
{"bond": "C-H", "radicals_formed": "CC1(C(O)S)[CH]C(N)(C(F)(F)F)C1(F)F + hydrogen atom ([H])", "bond_dissociation_enthalpy_kcal_per_mol": 102.8}
{"bond": "N-H", "radicals_formed": "CC1(C(O)S)CC([NH])(C(F)(F)F)C1(F)F + hydrogen atom ([H])", "bond_dissociation_enthalpy_kcal_per_mol": 104.1}